**Calculated bond dissociation enthalpy by substituent (isolated molecules, 298.15 K, from a machine-learned potential, ±0.03 eV)**

substituent: molecule, product, bond dissociation enthalpy (eV)
- phenyl: O=C(CCCO)C(=O)Cc1ccccc1, O=C([CH]c1ccccc1)C(=O)CCCO + [H], 3.608
- acetyl: CC(=O)CC(=O)C(=O)CCCO, CC(=O)[CH]C(=O)C(=O)CCCO + [H], 4.040
- carbamoyl: NC(=O)CC(=O)C(=O)CCCO, NC(=O)[CH]C(=O)C(=O)CCCO + [H], 4.076
- 4-aminophenyl: Nc1ccc(CC(=O)C(=O)CCCO)cc1, Nc1ccc([CH]C(=O)C(=O)CCCO)cc1 + [H], 3.531
- H: CC(=O)C(=O)CCCO, [CH2]C(=O)C(=O)CCCO + [H], 4.154